# Conformers, computed (gas phase, atoms numbered as in the SMILES, hydrogens last, machine-learned potential, ±0.4 kJ/mol)

## COC/N=C\C=C/CC(=O)O

conformer: shape | ΔE (kJ/mol)
1: C1-O2-C3-N4 -66°; O2-C3-N4-C5 -171°; N4-C5-C6-C7 178°; C6-C7-C8-C9 -145°; C7-C8-C9-O10 -12° | 0.00
2: C1-O2-C3-N4 66°; O2-C3-N4-C5 172°; N4-C5-C6-C7 177°; C6-C7-C8-C9 116°; C7-C8-C9-O10 -123° | 2.92
3: C1-O2-C3-N4 -66°; O2-C3-N4-C5 -174°; N4-C5-C6-C7 -173°; C6-C7-C8-C9 -102°; C7-C8-C9-O10 -90° | 3.47

## COC/N=C\C=C\CC(=O)O

1: C1-O2-C3-N4 66°; O2-C3-N4-C5 174°; N4-C5-C6-C7 -179°; C6-C7-C8-C9 133°; C7-C8-C9-O10 13° | 0.00
2: C1-O2-C3-N4 -66°; O2-C3-N4-C5 -172°; N4-C5-C6-C7 179°; C6-C7-C8-C9 130°; C7-C8-C9-O10 10° | 0.22
3: C1-O2-C3-N4 66°; O2-C3-N4-C5 172°; N4-C5-C6-C7 -180°; C6-C7-C8-C9 -119°; C7-C8-C9-O10 124° | 2.01
4: C1-O2-C3-N4 -67°; O2-C3-N4-C5 -54°; N4-C5-C6-C7 -179°; C6-C7-C8-C9 131°; C7-C8-C9-O10 13° | 2.87
5: C1-O2-C3-N4 -69°; O2-C3-N4-C5 -58°; N4-C5-C6-C7 -179°; C6-C7-C8-C9 -132°; C7-C8-C9-O10 -12° | 2.91

## CC[C@@H]1CS[C@@H](/C=N/c2cncnc2)[C@H]2CNCN[C@@H]12

1: C1-C2-C3-C4 70°; S5-C6-C7-N8 139°; C7-N8-C9-C10 45°; C2 on C3 equatorial; C7 on C6 equatorial; C16 on C15 axial; N19 on C20 equatorial; C6 on C15 equatorial; C3 on C20 axial | 0.00
2: C1-C2-C3-C4 69°; S5-C6-C7-N8 -137°; C7-N8-C9-C10 -46°; C2 on C3 equatorial; C7 on C6 equatorial; C16 on C15 axial; N19 on C20 equatorial; C6 on C15 equatorial; C3 on C20 axial | 1.21
3: C1-C2-C3-C4 52°; S5-C6-C7-N8 -112°; C7-N8-C9-C10 47° | 4.36
4: C1-C2-C3-C4 -142°; S5-C6-C7-N8 -131°; C7-N8-C9-C10 48°; C2 on C3 equatorial; C7 on C6 equatorial; C16 on C15 axial; N19 on C20 equatorial; C6 on C15 equatorial; C3 on C20 axial | 5.28
5: C1-C2-C3-C4 -71°; S5-C6-C7-N8 34°; C7-N8-C9-C10 142° | 5.59

## CC[C@@H]1CS[C@@H](/C=N\c2cncnc2)[C@@H]2CNCN[C@@H]12

1: C1-C2-C3-C4 -141°; S5-C6-C7-N8 -111°; C7-N8-C9-C10 -121°; C2 on C3 equatorial; C7 on C6 equatorial; C16 on C15 equatorial; N19 on C20 equatorial; C6 on C15 equatorial; C3 on C20 equatorial | 0.00
2: C1-C2-C3-C4 -72°; S5-C6-C7-N8 -120°; C7-N8-C9-C10 70° | 7.33
3: C1-C2-C3-C4 -177°; S5-C6-C7-N8 -115°; C7-N8-C9-C10 -116° | 9.31
4: C1-C2-C3-C4 -175°; S5-C6-C7-N8 -117°; C7-N8-C9-C10 -115° | 10.43
5: C1-C2-C3-C4 57°; S5-C6-C7-N8 -117°; C7-N8-C9-C10 -116° | 13.98

## CC(C)(C)COC(=O)[C@@H](O)C(C)(C)C

1: C1-C2-C5-O6 -180°; C2-C5-O6-C7 178°; C5-O6-C7-O8 -1°; O6-C7-C9-O10 156°; C7-C9-O10-H27 20°; hydrogen bond O10-H···O8 2.08 Å | 0.00
2: C1-C2-C5-O6 -180°; C2-C5-O6-C7 -108°; C5-O6-C7-O8 3°; O6-C7-C9-O10 157°; C7-C9-O10-H27 18°; hydrogen bond O10-H···O8 2.04 Å | 2.33
3: C1-C2-C5-O6 178°; C2-C5-O6-C7 108°; C5-O6-C7-O8 0°; O6-C7-C9-O10 165°; C7-C9-O10-H27 11°; hydrogen bond O10-H···O8 2.01 Å | 2.67

## O=C(O)CC/N=C\CCl

1: O1-C2-O3-H10 0°; O1-C2-C4-C5 -16°; C2-C4-C5-N6 -71°; C4-C5-N6-C7 117°; N6-C7-C8-Cl9 107° | 0.00
2: O1-C2-O3-H10 0°; O1-C2-C4-C5 -26°; C2-C4-C5-N6 -69°; C4-C5-N6-C7 175°; N6-C7-C8-Cl9 109° | 8.17
3: O1-C2-O3-H10 -1°; O1-C2-C4-C5 -1°; C2-C4-C5-N6 179°; C4-C5-N6-C7 -164°; N6-C7-C8-Cl9 121° | 8.50
4: O1-C2-O3-H10 -177°; O1-C2-C4-C5 136°; C2-C4-C5-N6 63°; C4-C5-N6-C7 153°; N6-C7-C8-Cl9 -110°; hydrogen bond O3-H···N6 1.84 Å | 8.90
5: O1-C2-O3-H10 0°; O1-C2-C4-C5 -3°; C2-C4-C5-N6 174°; C4-C5-N6-C7 101°; N6-C7-C8-Cl9 -110° | 9.91